**Bond lengths and angles of CC(=O)OC(=O)c1ccnnc1, calculated (gas phase, atoms numbered as in the SMILES, hydrogens last)**

| bond | length (Å) |
| --- | --- |
| C1-C2 | 1.493 |
| C2=O3 | 1.187 |
| C2-O4 | 1.402 |
| O4-C5 | 1.371 |
| C5=O6 | 1.194 |
| C5-C7 | 1.487 |
| C7:C8 | 1.379 |
| C8:C9 | 1.391 |
| C9:N10 | 1.332 |
| N10:N11 | 1.332 |
| N11:C12 | 1.331 |
| C12:C7 | 1.395 |
| C1-H13 | 1.084 |
| C1-H14 | 1.087 |
| C1-H15 | 1.089 |
| C8-H16 | 1.080 |
| C9-H17 | 1.080 |
| C12-H18 | 1.080 |

| angle | value (degrees) |
| --- | --- |
| C1-C2-O3 | 127.9 |
| C1-C2-O4 | 109.6 |
| O3-C2-O4 | 122.4 |
| C2-O4-C5 | 119.2 |
| O4-C5-O6 | 124.2 |
| O4-C5-C7 | 111.3 |
| O6-C5-C7 | 124.4 |
| C5-C7-C8 | 119.5 |
| C5-C7-C12 | 123.3 |
| C8-C7-C12 | 117.2 |
| C7-C8-C9 | 116.7 |
| C8-C9-N10 | 123.7 |
| C9-N10-N11 | 119.5 |
| N10-N11-C12 | 119.4 |